**Calculated enthalpies of isomers of C10H15P (isolated molecules, 298.15 K, ±0.009 eV)**

isomer: enthalpy above the lowest of these (eV)
CC#C/C=C(\C1CC1)P(C)C: 0.000
CC#C/C=C(/C1CC1)P(C)C: 0.015